Tautomeric equilibria, computed (gas phase, 298.15 K, machine-learned potential, ±3 kJ/mol):

| tautomer A | tautomer B | ΔH (A to B) (kJ/mol) | ΔG (A to B) (kJ/mol) | B at equilibrium (%) |
| --- | --- | --- | --- | --- |
| OC(O)=CC=C(Oc1ccccc1)C1CC1 | O=C(O)CC=C(Oc1ccccc1)C1CC1 | -80 | -82 | >99 |